# Computed geometry (isolated molecules, Å, at the energy minimum)

## C=C(CC)CO/C=C\Oc1ccccc1, C13H16O2

Rotational constants (GHz): 0.961, 0.390, 0.329

31
C=C(CC)CO/C=C\Oc1ccccc1 C13H16O2
C -1.224 -0.288 1.106
C -1.859 -0.553 -0.037
C -2.894 0.341 -0.660
C -3.181 1.626 0.099
C -1.593 -1.843 -0.761
O -1.372 -1.653 -2.165
C -0.308 -0.910 -2.552
C 0.854 -0.661 -1.943
O 1.248 -1.227 -0.756
C 1.950 -0.426 0.108
C 1.875 0.961 0.086
C 2.600 1.693 1.023
C 3.380 1.052 1.975
C 3.437 -0.340 1.990
C 2.726 -1.082 1.059
H -0.475 -0.967 1.492
H -1.426 0.601 1.684
H -3.816 -0.237 -0.778
H -2.573 0.577 -1.677
H -3.546 1.421 1.105
H -3.938 2.212 -0.419
H -2.284 2.239 0.185
H -2.480 -2.475 -0.733
H -0.759 -2.376 -0.308
H -0.444 -0.501 -3.543
H 1.583 -0.032 -2.436
H 1.240 1.459 -0.632
H 2.540 2.773 1.009
H 3.937 1.627 2.701
H 4.040 -0.850 2.728
H 2.762 -2.162 1.050

## CP(C)/C=C\OCO, C5H11O2P

Rotational constants (GHz): 2.652, 1.057, 0.980

19
CP(C)/C=C\OCO C5H11O2P
C -1.940 0.878 -0.160
P -0.572 -0.278 -0.561
C -1.504 -1.854 -0.580
C 0.240 -0.443 1.041
C 1.448 -0.034 1.467
O 2.410 0.704 0.886
C 2.189 1.291 -0.393
O 2.354 0.408 -1.438
H -2.628 0.929 -1.004
H -1.536 1.874 0.014
H -2.484 0.556 0.728
H -2.184 -1.863 -1.431
H -2.081 -1.986 0.337
H -0.810 -2.686 -0.687
H -0.306 -1.006 1.793
H 1.767 -0.303 2.466
H 2.958 2.052 -0.467
H 1.193 1.745 -0.395
H 1.485 0.015 -1.617